Computed bond dissociation enthalpy by substituent (isolated molecules, 298.15 K, ±0.5 kcal/mol)

substituent	molecule	product	bond dissociation enthalpy (kcal/mol)
vinyl	C=Cc1ccc(P(=O)(O)O)o1	C=Cc1[c]cc(P(=O)(O)O)o1 + [H]	120.3
H	2-phosphonofuran (O=P(O)(O)c1ccco1)	O=P(O)(O)c1c[c]co1 + [H]	120.3
amino	Nc1ccc(P(=O)(O)O)o1	Nc1[c]cc(P(=O)(O)O)o1 + [H]	121.0
methoxy	COc1ccc(P(=O)(O)O)o1	COc1[c]cc(P(=O)(O)O)o1 + [H]	121.1
cyano	N#Cc1ccc(P(=O)(O)O)o1	N#Cc1[c]cc(P(=O)(O)O)o1 + [H]	121.4
formyl	O=Cc1ccc(P(=O)(O)O)o1	O=Cc1[c]cc(P(=O)(O)O)o1 + [H]	121.4
trifluoromethyl	O=P(O)(O)c1ccc(C(F)(F)F)o1	O=P(O)(O)c1c[c]c(C(F)(F)F)o1 + [H]	121.5
chloro	O=P(O)(O)c1ccc(Cl)o1	O=P(O)(O)c1c[c]c(Cl)o1 + [H]	121.6

substituent	molecule	product	bond dissociation enthalpy (kcal/mol)
dihydroxyboryl	O=C(OCCCO)OCB(O)O	[O]C(=O)OCB(O)O + [CH2]CCO	90.5
trifluoromethoxy	O=C(OCCCO)OCOC(F)(F)F	[O]C(=O)OCOC(F)(F)F + [CH2]CCO	92.6
silyl	O=C(OC[SiH3])OCCCO	[O]C(=O)OC[SiH3] + [CH2]CCO	93.0
H	COC(=O)OCCCO	COC([O])=O + [CH2]CCO	93.3
4-chlorophenyl	O=C(OCCCO)OCc1ccc(Cl)cc1	[O]C(=O)OCc1ccc(Cl)cc1 + [CH2]CCO	94.2
fluoro	O=C(OCF)OCCCO	[O]C(=O)OCF + [CH2]CCO	94.4
cyanomethyl	N#CCCOC(=O)OCCCO	N#CCCOC([O])=O + [CH2]CCO	94.5

substituent	molecule	product	bond dissociation enthalpy (kcal/mol)
bromo	O=C(C[N+](=O)[O-])c1cccc(Br)c1	O=[C]C[N+](=O)[O-] + Brc1c[c]ccc1	98.4
chloro	O=C(C[N+](=O)[O-])c1cccc(Cl)c1	O=[C]C[N+](=O)[O-] + Clc1c[c]ccc1	98.5
trifluoromethyl	O=C(C[N+](=O)[O-])c1cccc(C(F)(F)F)c1	O=[C]C[N+](=O)[O-] + FC(F)(F)c1c[c]ccc1	98.5
carboxy	O=C(O)c1cccc(C(=O)C[N+](=O)[O-])c1	O=C(O)c1c[c]ccc1 + O=[C]C[N+](=O)[O-]	99.2
acetyl	CC(=O)c1cccc(C(=O)C[N+](=O)[O-])c1	CC(=O)c1c[c]ccc1 + O=[C]C[N+](=O)[O-]	99.3
vinyl	C=Cc1cccc(C(=O)C[N+](=O)[O-])c1	C=Cc1c[c]ccc1 + O=[C]C[N+](=O)[O-]	99.5
hydroxymethyl	O=C(C[N+](=O)[O-])c1cccc(CO)c1	O=[C]C[N+](=O)[O-] + OCc1c[c]ccc1	99.6
methylthio	CSc1cccc(C(=O)C[N+](=O)[O-])c1	CSc1c[c]ccc1 + O=[C]C[N+](=O)[O-]	99.7
phenyl	O=C(C[N+](=O)[O-])c1cccc(-c2ccccc2)c1	O=[C]C[N+](=O)[O-] + [c]1cccc(-c2ccccc2)c1	99.9
cyclopropyl	O=C(C[N+](=O)[O-])c1cccc(C2CC2)c1	O=[C]C[N+](=O)[O-] + [c]1cccc(C2CC2)c1	100.0
tert-butyl	CC(C)(C)c1cccc(C(=O)C[N+](=O)[O-])c1	CC(C)(C)c1c[c]ccc1 + O=[C]C[N+](=O)[O-]	100.0
aminomethyl	NCc1cccc(C(=O)C[N+](=O)[O-])c1	NCc1c[c]ccc1 + O=[C]C[N+](=O)[O-]	100.3